Calculated geometry (isolated molecules, Å, at the energy minimum):

27
C9H16OSi
H 1.5915 3.1167 -0.2922
C 2.0952 0.6880 1.8356
H -2.6270 -1.1893 -1.6895
H 1.8019 -0.2384 2.3315
C 2.0833 2.2785 -0.7874
H -0.4954 -1.0852 1.3944
H 2.2167 -1.7182 -0.3766
C -2.3830 -0.7208 0.4607
C -0.1927 0.3902 -0.1280
Si 1.6415 0.6597 0.0244
C 2.5254 -0.7623 -0.8025
C -3.1768 -0.9194 -0.7991
H -0.6343 -1.7114 -0.2358
C -3.2458 -1.9372 0.3090
C -0.8649 1.3310 -0.7454
H 1.7898 2.2918 -1.8377
H 1.5998 1.5131 2.3479
H 3.1598 2.4482 -0.7390
H 3.6057 -0.6764 -0.6725
H -4.1541 -1.9950 0.8882
H -2.7466 -2.8818 0.1499
H 2.3140 -0.7875 -1.8717
H -4.0370 -0.2911 -0.9693
C -0.8865 -0.8570 0.3997
H 3.1724 0.8046 1.9656
O -1.4095 2.2034 -1.2947
H -2.7433 0.0457 1.1345
SMILES: C[Si](C)(C)C(=C=O)CC1CC1

26
C11H12ClNO
C -0.8285 -0.0029 -2.8762
Cl -1.9256 -2.0728 -4.2203
H 1.3417 -2.3009 -0.6579
C 0.8082 -0.2716 -1.1101
C -1.4428 0.2172 1.4139
H -0.2745 1.4237 3.5511
H 2.6048 -0.2367 0.0558
C 1.6719 0.3233 -0.0270
H 0.6000 2.6082 2.5572
N -0.2550 1.0635 1.4444
C 0.0177 0.5428 -1.9165
C 0.9690 0.3324 1.3051
H -0.1479 -3.2869 -2.3724
H 0.0551 1.6158 -1.7866
C 0.7388 -1.6537 -1.2823
C -0.8779 -1.3809 -3.0261
C 1.4352 -0.3442 2.3406
O 1.8303 -0.8859 3.2963
C -0.0978 -2.2168 -2.2367
C -0.2720 1.9598 2.5909
H -2.3276 0.8493 1.3423
H -1.5313 -0.4053 2.3149
H 1.9265 1.3522 -0.2893
H -1.1708 2.5734 2.5469
H -1.4423 0.6289 -3.5008
H -1.4053 -0.4319 0.5427
SMILES: CN(C)C(=C=O)Cc1ccc(Cl)cc1

13
C6H6O
H 0.9320 0.5468 2.0626
C -0.1910 -2.3079 -1.0042
H -1.3871 -0.1048 1.1443
H -0.6879 -1.3653 -2.5815
C 0.3420 2.0342 0.7214
C 0.6942 0.6422 1.0011
C -0.3166 -1.3056 -0.1708
H -0.2475 4.1771 0.2788
O -0.4229 -2.2602 -2.3534
H 0.1129 -3.2922 -0.6824
C 0.0240 3.1722 0.4855
C -0.4371 -0.2996 0.6578
H 1.5850 0.3631 0.4408
SMILES: C#CCC=C=CO